Reaction thermochemistry (computed, gas phase, 298.15 K, from a machine-learned potential, ±2 kJ/mol):

reaction: heat of reaction (kJ/mol), ΔG (kJ/mol)
CNC(=O)CS + C ⇌ CCS + CNC=O: 36.3, 27.7
C=CCC(C)COC + C ⇌ C=CCCCOC + CC: 17.5, 13.2
O=C1CC(CO)CN1O ⇌ C=C1CC(=O)N(O)C1 + O: 36.8, -10.0
CCc1ccc(Cl)s1 + ClCl ⇌ CCc1sc(Cl)cc1Cl + Cl: -118.3, -116.3